Electron affinities of radicals, computed (isolated molecules, 298.15 K, from a machine-learned potential, ±0.02 eV)

radical,anion,electron affinity (eV)
O=C=CC=C[CH]C(=O)O,O=C=CC=C[CH-]C(=O)O,1.857
CC(C)([S])CF,CC(C)([S-])CF,2.458
[O]CCSCBr,[O-]CCSCBr,2.531
[O]c1cncc(Cl)c1,[O-]c1cncc(Cl)c1,2.913
[O]C(=O)CC=CC=C=O,O=C=CC=CCC(=O)[O-],3.672